**Enthalpies of isomers, calculated (isolated molecules, 298.15 K, ±0.4 kcal/mol)**

C6H13NO

{"isomer": "N[C@@H](O)CC1CCC1", "relative_enthalpy_kcal_per_mol": 0.0}
{"isomer": "C=CN(C)CCCO", "relative_enthalpy_kcal_per_mol": 7.9}

C5H12ClNO

{"isomer": "CC(C)C[C@@](N)(O)Cl", "relative_enthalpy_kcal_per_mol": 0.0}
{"isomer": "N[C@@H](Cl)CCCCO", "relative_enthalpy_kcal_per_mol": 9.6}
{"isomer": "NC[C@@H](Cl)CCCO", "relative_enthalpy_kcal_per_mol": 11.9}
{"isomer": "NCC[C@@H](Cl)CCO", "relative_enthalpy_kcal_per_mol": 12.6}
{"isomer": "NC[C@@H](CCl)CCO", "relative_enthalpy_kcal_per_mol": 12.7}
{"isomer": "NC[C@@H](CO)CCCl", "relative_enthalpy_kcal_per_mol": 13.3}
{"isomer": "CN(C)CC[C@@H](O)Cl", "relative_enthalpy_kcal_per_mol": 16.1}
{"isomer": "CN(C)C[C@@H](O)CCl", "relative_enthalpy_kcal_per_mol": 21.3}
{"isomer": "COCC[C@@H](Cl)CN", "relative_enthalpy_kcal_per_mol": 21.6}
{"isomer": "COC[C@@H](N)CCCl", "relative_enthalpy_kcal_per_mol": 21.8}
{"isomer": "COC[C@@H](CN)CCl", "relative_enthalpy_kcal_per_mol": 23.7}
{"isomer": "C[N+](C)([O-])CCCCl", "relative_enthalpy_kcal_per_mol": 65.6}

C7H11N3O3

{"isomer": "COc1c[nH]nc1C(=O)[C@@H](N)OC", "relative_enthalpy_kcal_per_mol": 0.0}
{"isomer": "COCOc1cnc(CCO)nn1", "relative_enthalpy_kcal_per_mol": 2.0}

C4H5ClO5

{"isomer": "O=C(O)COC(=O)OCCl", "relative_enthalpy_kcal_per_mol": 0.0}
{"isomer": "O=C(O)COC(=O)[C@@H](O)Cl", "relative_enthalpy_kcal_per_mol": 0.2}
{"isomer": "O=C(O)[C@@H](O)C(=O)OCCl", "relative_enthalpy_kcal_per_mol": 3.7}